**Geometry, computed (isolated molecules, Å, at the energy minimum)**

31
C10H19NO
C 0.158 -2.401 0.969
H -0.274 -0.406 -3.245
H 2.032 1.180 -0.233
H 1.654 -1.197 -0.063
H -0.544 1.799 -2.114
C -1.295 -2.057 1.362
H -1.767 0.005 1.995
H 1.348 2.127 1.948
H 0.555 -2.362 -1.884
H -1.999 -2.621 0.752
H -0.609 3.009 0.846
C -1.453 -0.541 1.108
H 0.802 -2.364 1.850
H 1.193 0.011 -2.372
H 1.201 2.496 -1.071
H -1.496 -2.320 2.398
H 0.250 -3.399 0.540
H -1.662 0.607 -1.479
H 2.137 3.375 0.984
C 0.568 -1.302 -0.007
N -0.115 1.148 -0.193
C 1.168 1.855 -0.190
C 1.255 2.739 1.044
O 0.122 3.576 1.125
H -2.201 -0.353 0.340
C -0.604 0.872 -1.545
C 0.141 -0.259 -2.247
H -1.029 -1.821 -1.360
C -0.073 -0.057 0.636
C 0.025 -1.531 -1.415
H 0.513 0.191 1.524
SMILES: OCCN1CCC[C@@H]2CCC[C@@H]21